**Dissociation curves (calculated, isolated molecules, molecules kept rigid in the shapes that they have in contact, zero with the same shapes far apart, ±0.1 kcal/mol)**

CO and NO, H···N:

distance (Å): interaction energy (kcal/mol)
- 1.61: -1.6
- 1.81: -7.4
- 2.01: -8.6
- 2.21: -8.0
- 2.41: -6.7
- 2.71: -4.8
- 3.01: -3.3
- 3.51: -1.8
- 4.01: -1.0
- 5.01: -0.4
- 6.01: -0.1
- 8.01: 0.0

CC(=O)C#N and N#Cc1ccccc1, C···N:

- 2.79: -4.8
- 2.99: -6.3
- 3.19: -6.7
- 3.39: -6.4
- 3.59: -5.9
- 3.89: -4.9
- 4.19: -4.0
- 4.69: -2.8
- 5.19: -2.0
- 6.19: -1.1
- 7.19: -0.6
- 9.19: -0.3

OCCO and CC(C)C, O···C:

- 2.99: -0.9
- 3.19: -2.3
- 3.39: -2.6
- 3.59: -2.5
- 3.79: -2.1
- 4.09: -1.5
- 4.39: -1.1
- 4.89: -0.6
- 5.39: -0.3
- 6.39: -0.1
- 7.39: -0.1
- 9.39: 0.0

C=C(C)/C=C/Cl and C, C···C:

- 3.36: -0.5
- 3.56: -1.2
- 3.76: -1.4
- 3.96: -1.3
- 4.16: -1.1
- 4.46: -0.9
- 4.76: -0.6
- 5.26: -0.4
- 5.76: -0.2
- 6.76: -0.1
- 7.76: 0.0
- 9.76: 0.0

C1=C(C2CC2)C1 and CC(N)=O, C···H:

- 2.07: -2.3
- 2.27: -4.6
- 2.47: -5.1
- 2.67: -4.8
- 2.87: -4.2
- 3.17: -3.2
- 3.47: -2.4
- 3.97: -1.5
- 4.47: -1.0
- 5.47: -0.4
- 6.47: -0.2
- 8.47: -0.1

COC(C)=S and CC(N)=O, S···H:

- 2.18: -3.0
- 2.38: -6.1
- 2.58: -6.8
- 2.78: -6.5
- 2.98: -5.7
- 3.28: -4.5
- 3.58: -3.4
- 4.08: -2.2
- 4.58: -1.4
- 5.58: -0.7
- 6.58: -0.4
- 8.58: -0.2